**Conformers (calculated, isolated molecules, atoms numbered as in the SMILES, hydrogens last, machine-learned potential, ±0.1 kcal/mol)**

C[Si](C)(C)[C@H](O)/C=C/C(=O)Cl

conformer,shape,energy above the lowest (kcal/mol)
1,C1-Si2-C5-O6 180°; Si2-C5-O6-H22 176°; Si2-C5-C7-C8 107°; C7-C8-C9-O10 -179°,0.00
2,C1-Si2-C5-O6 -59°; Si2-C5-O6-H22 179°; Si2-C5-C7-C8 106°; C7-C8-C9-O10 -1°,0.30
3,C1-Si2-C5-O6 -176°; Si2-C5-O6-H22 58°; Si2-C5-C7-C8 111°; C7-C8-C9-O10 -178°,1.03
4,C1-Si2-C5-O6 -56°; Si2-C5-O6-H22 56°; Si2-C5-C7-C8 112°; C7-C8-C9-O10 1°,1.36
5,C1-Si2-C5-O6 -64°; Si2-C5-O6-H22 -53°; Si2-C5-C7-C8 115°; C7-C8-C9-O10 1°,1.74

C[Si](C)(C)[C@H](O)/C=C\C(=O)c1ccncc1

conformer,shape,energy above the lowest (kcal/mol)
1,C1-Si2-C5-O6 -62°; Si2-C5-O6-H27 166°; Si2-C5-C7-C8 -89°; C7-C8-C9-O10 4°; C8-C9-C11-C12 161°,0.00
2,C1-Si2-C5-O6 60°; Si2-C5-O6-H27 62°; Si2-C5-C7-C8 -87°; C7-C8-C9-O10 4°; C8-C9-C11-C12 160°,0.70
3,C1-Si2-C5-O6 -70°; Si2-C5-O6-H27 -45°; Si2-C5-C7-C8 -82°; C7-C8-C9-O10 3°; C8-C9-C11-C12 -20°,1.38
4,C1-Si2-C5-O6 -60°; Si2-C5-O6-H27 168°; Si2-C5-C7-C8 -161°; C7-C8-C9-O10 -31°; C8-C9-C11-C12 165°; hydrogen bond O6-H···O10 2.04 Å,1.93

C[Si](C)(C)[C@H](O)/C=C/C=O

conformer,shape,energy above the lowest (kcal/mol)
1,C1-Si2-C5-O6 180°; Si2-C5-O6-H21 -178°; Si2-C5-C7-C8 106°; C7-C8-C9-O10 180°,0.00
2,C1-Si2-C5-O6 64°; Si2-C5-O6-H21 176°; Si2-C5-C7-C8 -97°; C7-C8-C9-O10 -179°,1.12
3,C1-Si2-C5-O6 -176°; Si2-C5-O6-H21 57°; Si2-C5-C7-C8 111°; C7-C8-C9-O10 2°,2.77
4,C1-Si2-C5-O6 -170°; Si2-C5-O6-H21 51°; Si2-C5-C7-C8 -91°; C7-C8-C9-O10 -5°,4.51

C[Si](C)(C)[C@H](O)/C=C\C=O

conformer,shape,energy above the lowest (kcal/mol)
1,C1-Si2-C5-O6 61°; Si2-C5-O6-H21 -80°; Si2-C5-C7-C8 97°; C7-C8-C9-O10 -6°; hydrogen bond O6-H···O10 1.76 Å,0.00
2,C1-Si2-C5-O6 -61°; Si2-C5-O6-H21 170°; Si2-C5-C7-C8 -92°; C7-C8-C9-O10 11°,0.72
3,C1-Si2-C5-O6 66°; Si2-C5-O6-H21 -151°; Si2-C5-C7-C8 121°; C7-C8-C9-O10 15°; hydrogen bond O6-H···O10 1.74 Å,1.22
4,C1-Si2-C5-O6 -179°; Si2-C5-O6-H21 60°; Si2-C5-C7-C8 -90°; C7-C8-C9-O10 11°,1.47
5,C1-Si2-C5-O6 -70°; Si2-C5-O6-H21 -46°; Si2-C5-C7-C8 -86°; C7-C8-C9-O10 11°,2.18

Cc1ccc(C(=O)/C=C/[C@H](O)Br)cc1

conformer,shape,energy above the lowest (kcal/mol)
1,C4-C5-C6-O7 -166°; C5-C6-C8-C9 -173°; C8-C9-C10-O11 2°; C9-C10-O11-H23 179°,0.00
2,C4-C5-C6-O7 151°; C5-C6-C8-C9 -32°; C8-C9-C10-O11 0°; C9-C10-O11-H23 177°,0.77
3,C4-C5-C6-O7 -26°; C5-C6-C8-C9 -32°; C8-C9-C10-O11 -1°; C9-C10-O11-H23 177°,0.77
4,C4-C5-C6-O7 27°; C5-C6-C8-C9 30°; C8-C9-C10-O11 -133°; C9-C10-O11-H23 180°,1.11
5,C4-C5-C6-O7 148°; C5-C6-C8-C9 -27°; C8-C9-C10-O11 -132°; C9-C10-O11-H23 -179°,1.48

Cc1ccc(C(=O)/C=C\[C@H](O)Br)cc1

conformer,shape,energy above the lowest (kcal/mol)
1,C4-C5-C6-O7 16°; C5-C6-C8-C9 -171°; C8-C9-C10-O11 18°; C9-C10-O11-H23 -40°; hydrogen bond O11-H···O7 1.66 Å,0.00
2,C4-C5-C6-O7 -17°; C5-C6-C8-C9 165°; C8-C9-C10-O11 36°; C9-C10-O11-H23 -41°; hydrogen bond O11-H···O7 1.66 Å,0.25
3,C4-C5-C6-O7 -14°; C5-C6-C8-C9 162°; C8-C9-C10-O11 -142°; C9-C10-O11-H23 179°,2.78
4,C4-C5-C6-O7 14°; C5-C6-C8-C9 -165°; C8-C9-C10-O11 -148°; C9-C10-O11-H23 176°,3.11
5,C4-C5-C6-O7 12°; C5-C6-C8-C9 -155°; C8-C9-C10-O11 -83°; C9-C10-O11-H23 74°; hydrogen bond O11-H···O7 2.04 Å,4.16